**Computed heats of reaction (isolated molecules, 298.15 K, ±3 kJ/mol)**

reaction                                                     type                                             ΔH (kJ/mol)  Gibbs energy of reaction (kJ/mol)
C=CC(O)OC#N + Cl = N#COC(O)CCCl                              addition of hydrogen chloride to the C=C bond    -72          -28
CCCc1ccccc1 + O[N+](=O)[O-] = CCCc1cccc([N+](=O)[O-])c1 + O  nitration of the aromatic ring with nitric acid  -130         -124
O=C=NCC(F)F + ClCl = O=C=NCC(F)(F)Cl + Cl                    chlorination of a saturated carbon               -121         -117
CCc1nsnc1C#N + ClCl = N#Cc1nsnc1CCCl + Cl                    chlorination of a saturated carbon               -115         -112